## Isomers (calculated, isolated molecules, 298.15 K, ±1 kJ/mol)

### C14H27N

isomer: enthalpy above the lowest of these (kJ/mol)
- CC(C)(C)[C@@]1(C)C[C@H]2CCCC[C@@H]2CN1: 0.0
- CC(C)(C)[C@@]1(C)C[C@H]2CCCC[C@H]2CN1: 8.5
- CC(C)(C)[C@@]1(C)C[C@@H]2CCCC[C@H]2CN1: 18.9
- CC(C)(C)[C@@]1(C)C[C@@H]2CCCC[C@@H]2CN1: 23.8

### C5H9FO

- OC[C@@H]1CC[C@@H]1F: 0.0
- OC[C@@H]1CC[C@H]1F: 0.3

### C9H14S

- C=CC/C(=C\SC)C1CC1: 0.0
- C=CC/C(=C/SC)C1CC1: 3.6

### C8H6N10O4S

- CN(c1nnon1)c1onnc1NC(=O)c1nsc(/C=N\O)n1: 0.0
- CN(c1nnon1)c1onnc1NC(=O)c1nsc(/C=N/O)n1: 5.2

### C8H17NOSi

- CCCC(=O)/N=C\[Si](C)(C)C: 0.0
- CCCC(=O)/N=C/[Si](C)(C)C: 0.9

### C15H21N3O2

- O=C(N[C@@H]1NCCC[C@@H]1CO)[C@H]1Cc2ccncc2C1: 0.0
- O=C(N[C@@H]1NCCC[C@@H]1CO)[C@@H]1Cc2ccncc2C1: 1.1
- O=C(N[C@@H]1NCCC[C@H]1CO)[C@@H]1Cc2ccncc2C1: 3.9
- O=C(N[C@@H]1NCCC[C@H]1CO)[C@H]1Cc2ccncc2C1: 4.6